# Isomers (computed, isolated molecules, 298.15 K, from a machine-learned potential, ±0.2 kcal/mol)

## C8H13O2P

{"isomer": "CP(C)[C@@H]1CC[C@@H](C=O)C1=O", "relative_enthalpy_kcal_per_mol": 0.0}
{"isomer": "CP(C)[C@@H]1CC[C@H](C=O)C1=O", "relative_enthalpy_kcal_per_mol": 0.0}

## C6H11NO

{"isomer": "CC(=O)[C@@H]1C[C@@H]1CN", "relative_enthalpy_kcal_per_mol": 0.9}
{"isomer": "CC(=O)[C@@H]1C[C@H]1CN", "relative_enthalpy_kcal_per_mol": 0.0}

## C15H24N2O2S

{"isomer": "CCON[C@@H]1CCC[C@@H]1O[C@@]1(S)CCc2cc[nH]c2C1", "relative_enthalpy_kcal_per_mol": 0.7}
{"isomer": "CCON[C@@H]1CCC[C@@H]1O[C@]1(S)CCc2cc[nH]c2C1", "relative_enthalpy_kcal_per_mol": 0.6}
{"isomer": "CCON[C@@H]1CCC[C@H]1O[C@]1(S)CCc2cc[nH]c2C1", "relative_enthalpy_kcal_per_mol": 0.2}
{"isomer": "CCON[C@@H]1CCC[C@H]1O[C@@]1(S)CCc2cc[nH]c2C1", "relative_enthalpy_kcal_per_mol": 0.0}

## C8H14F3NO

{"isomer": "CO/C(CC(C)C)=N\\CC(F)(F)F", "relative_enthalpy_kcal_per_mol": 4.1}
{"isomer": "CO/C(CC(C)C)=N/CC(F)(F)F", "relative_enthalpy_kcal_per_mol": 0.0}